# Bonds broken and formed (computed, gas phase, 298.15 K, bond dissociation enthalpies in kcal/mol, ±0.7 kcal/mol)

CC(C)CC(=O)Nc1cccc([N+](=O)[O-])c1 + hydrogen bromide (Br) -> O=C(CBr)Nc1cccc([N+](=O)[O-])c1 + propane (CCC)
Broken: C-C in CC(C)CC(=O)Nc1cccc([N+](=O)[O-])c1 84.8, Br-H in hydrogen bromide (Br) 87.2
Formed: C-Br in O=C(CBr)Nc1cccc([N+](=O)[O-])c1 65.5, C-H in propane (CCC) 98.4
ΔH = 172.0 - 163.9 = 8.1 kcal/mol

CC(C)c1cccc(NC(=O)CC(C)(C)C)c1 + chloromethane (CCl) -> CC(C)(C)CC(=O)Nc1cccc(C(C)(C)C)c1 + hydrogen chloride (Cl)
Broken: C-H in CC(C)c1cccc(NC(=O)CC(C)(C)C)c1 87.0, C-Cl in chloromethane (CCl) 83.6
Formed: C-C in CC(C)(C)CC(=O)Nc1cccc(C(C)(C)C)c1 76.0, H-Cl in hydrogen chloride (Cl) 103.0
ΔH = 170.6 - 179.0 = -8.4 kcal/mol